Conformers (calculated, gas phase, atoms numbered as in the SMILES, hydrogens last, ±0.1 kcal/mol)

CC[C@@H]1S[C@@](Cl)(C#N)c2nc(CN)n(C)c2[C@@]1(C)C(F)(F)F:

| conformer | shape | energy above the lowest (kcal/mol) |
| --- | --- | --- |
| 1 | C1-C2-C3-S4 -53°; N10-C11-C12-N13 113°; C11-C12-N13-H31 -62°; C16-C17-C19-F20 -69° | 0.00 |
| 2 | C1-C2-C3-S4 -53°; N10-C11-C12-N13 -114°; C11-C12-N13-H31 64°; C16-C17-C19-F20 173° | 0.16 |
| 3 | C1-C2-C3-S4 -80°; N10-C11-C12-N13 117°; C11-C12-N13-H31 -65°; C16-C17-C19-F20 -73° | 1.90 |
| 4 | C1-C2-C3-S4 -132°; N10-C11-C12-N13 113°; C11-C12-N13-H31 -62°; C16-C17-C19-F20 170° | 2.61 |
| 5 | C1-C2-C3-S4 -132°; N10-C11-C12-N13 -114°; C11-C12-N13-H31 64°; C16-C17-C19-F20 -72° | 2.77 |

CC[C@@H]1S[C@](Cl)(C#N)c2nc(CN)n(C)c2[C@]1(C)C(F)(F)F:

| conformer | shape | energy above the lowest (kcal/mol) |
| --- | --- | --- |
| 1 | C1-C2-C3-S4 -74°; N10-C11-C12-N13 -115°; C11-C12-N13-H31 62°; C16-C17-C19-F20 170° | 0.00 |
| 2 | C1-C2-C3-S4 -74°; N10-C11-C12-N13 112°; C11-C12-N13-H31 -65°; C16-C17-C19-F20 -70° | 0.24 |
| 3 | C1-C2-C3-S4 -74°; N10-C11-C12-N13 -114°; C11-C12-N13-H31 65°; C16-C17-C19-F20 51° | 0.81 |
| 4 | C1-C2-C3-S4 -55°; N10-C11-C12-N13 -117°; C11-C12-N13-H31 63°; C16-C17-C19-F20 84° | 0.82 |
| 5 | C1-C2-C3-S4 -74°; N10-C11-C12-N13 1°; C11-C12-N13-H31 -57°; C16-C17-C19-F20 52° | 1.04 |

CC[C@@H]1S[C@@H](F)NCC1(C)C:

| conformer | shape | energy above the lowest (kcal/mol) |
| --- | --- | --- |
| 1 | C1-C2-C3-S4 -64°; C2 on C3 equatorial; F6 on C5 axial; C10 on C9 equatorial; C11 on C9 axial | 0.00 |
| 2 | C1-C2-C3-S4 -64°; C2 on C3 equatorial; F6 on C5 axial; C10 on C9 equatorial; C11 on C9 axial | 1.58 |
| 3 | C1-C2-C3-S4 -132°; C2 on C3 equatorial; F6 on C5 axial; C10 on C9 axial; C11 on C9 equatorial | 1.82 |
| 4 | C1-C2-C3-S4 64°; C2 on C3 equatorial; F6 on C5 axial; C10 on C9 axial; C11 on C9 equatorial | 2.60 |
| 5 | C1-C2-C3-S4 -58°; C2 on C3 axial; F6 on C5 equatorial; C10 on C9 equatorial; C11 on C9 axial | 4.15 |

CC[C@@H]1S[C@H](F)NCC1(C)C:

| conformer | shape | energy above the lowest (kcal/mol) |
| --- | --- | --- |
| 1 | C1-C2-C3-S4 -70° | 0.00 |
| 2 | C1-C2-C3-S4 -58°; C2 on C3 axial; F6 on C5 axial; C10 on C9 axial; C11 on C9 equatorial | 0.35 |
| 3 | C1-C2-C3-S4 -70° | 1.32 |
| 4 | C1-C2-C3-S4 -169° | 1.78 |
| 5 | C1-C2-C3-S4 -136°; C2 on C3 axial; F6 on C5 axial; C10 on C9 axial; C11 on C9 equatorial | 2.48 |

CC[C@@H]1S[C@@]2(S(N)(=O)=O)[C@H](CCO)CS[C@]2(C#N)N1CN:

| conformer | shape | energy above the lowest (kcal/mol) |
| --- | --- | --- |
| 1 | C1-C2-C3-S4 71°; S4-C5-S6-N7 48°; C5-S6-N7-H28 -92°; C5-C10-C11-C12 173°; C10-C11-C12-O13 -59° | 0.00 |
| 2 | C1-C2-C3-S4 -62°; S4-C5-S6-N7 -58°; C5-S6-N7-H28 -90°; C5-C10-C11-C12 73°; C10-C11-C12-O13 -59°; hydrogen bond O13-H···O9 1.96 Å | 0.57 |
| 3 | C1-C2-C3-S4 -64°; S4-C5-S6-N7 48°; C5-S6-N7-H28 -60°; C5-C10-C11-C12 166°; C10-C11-C12-O13 65° | 0.64 |
| 4 | C1-C2-C3-S4 -175°; S4-C5-S6-N7 50°; C5-S6-N7-H28 -94°; C5-C10-C11-C12 160°; C10-C11-C12-O13 63° | 0.90 |
| 5 | C1-C2-C3-S4 70°; S4-C5-S6-N7 48°; C5-S6-N7-H28 140°; C5-C10-C11-C12 169°; C10-C11-C12-O13 -178° | 1.04 |

CC[C@@H]1S[C@@]2(S(N)(=O)=O)O[C@H]2[C@@H]1C(F)F:

| conformer | shape | energy above the lowest (kcal/mol) |
| --- | --- | --- |
| 1 | C1-C2-C3-S4 -63°; S4-C5-S6-N7 83°; C5-S6-N7-H22 -69°; C11-C12-C13-F14 168° | 0.00 |
| 2 | C1-C2-C3-S4 -62°; S4-C5-S6-N7 77°; C5-S6-N7-H22 -118°; C11-C12-C13-F14 167° | 0.76 |
| 3 | C1-C2-C3-S4 -170°; S4-C5-S6-N7 -176°; C5-S6-N7-H22 124°; C11-C12-C13-F14 51° | 1.99 |
| 4 | C1-C2-C3-S4 -171°; S4-C5-S6-N7 -64°; C5-S6-N7-H22 67°; C11-C12-C13-F14 64° | 2.07 |
| 5 | C1-C2-C3-S4 -62°; S4-C5-S6-N7 79°; C5-S6-N7-H22 106°; C11-C12-C13-F14 -55° | 2.32 |